Calculated bond dissociation enthalpy by substituent (gas phase, 298.15 K, from a machine-learned potential, ±0.5 kcal/mol)

substituent: molecule | product | bond dissociation enthalpy (kcal/mol)
- H: Clc1ccc2ccccc2n1 | Clc1[c]cc2ccccc2n1 + [H] | 114.6
- methoxycarbonyl: COC(=O)c1ccc2ccc(Cl)nc2c1 | COC(=O)c1ccc2c[c]c(Cl)nc2c1 + [H] | 114.6
- carboxy: O=C(O)c1ccc2ccc(Cl)nc2c1 | O=C(O)c1ccc2c[c]c(Cl)nc2c1 + [H] | 114.7
- acetyl: CC(=O)c1ccc2ccc(Cl)nc2c1 | CC(=O)c1ccc2c[c]c(Cl)nc2c1 + [H] | 114.7
- methylthio: CSc1ccc2ccc(Cl)nc2c1 | CSc1ccc2c[c]c(Cl)nc2c1 + [H] | 114.8
- amino: Nc1ccc2ccc(Cl)nc2c1 | Nc1ccc2c[c]c(Cl)nc2c1 + [H] | 114.8
- methoxy: COc1ccc2ccc(Cl)nc2c1 | COc1ccc2c[c]c(Cl)nc2c1 + [H] | 114.9
- cyano: N#Cc1ccc2ccc(Cl)nc2c1 | N#Cc1ccc2c[c]c(Cl)nc2c1 + [H] | 114.9

- methylthio: CSCCC(C)=O | [CH2]SC + [CH2]C(C)=O | 76.2
- silyl: CC(=O)CC[SiH3] | [CH2]C(C)=O + [CH2][SiH3] | 81.3
- cyclopropyl: CC(=O)CCC1CC1 | [CH2]C(C)=O + [CH2]C1CC1 | 81.5
- hydroxy: CC(=O)CCO | [CH2]C(C)=O + [CH2]O | 83.4
- acetoxy: CC(=O)CCOC(C)=O | [CH2]C(C)=O + [CH2]OC(C)=O | 83.9
- carboxymethyl: CC(=O)CCCC(=O)O | [CH2]C(C)=O + [CH2]CC(=O)O | 85.1
- propargyl: C#CCCCC(C)=O | C#CC[CH2] + [CH2]C(C)=O | 85.9
- 2-hydroxyethyl: CC(=O)CCCCO | [CH2]C(C)=O + [CH2]CCO | 86.3